Computed reaction enthalpies from bond strengths (isolated molecules, 298.15 K, bond dissociation enthalpies in kcal/mol, machine-learned potential, ±0.7 kcal/mol)

CC(=O)Oc1nc(CN)cc(S(C)(=O)=O)n1 + N → CC(N)=O + CS(=O)(=O)c1cc(CN)nc(O)n1; broken C-O in CC(=O)Oc1nc(CN)cc(S(C)(=O)=O)n1 86.8, N-H in N 107.2; formed C-N in CC(N)=O 98.0, O-H in CS(=O)(=O)c1cc(CN)nc(O)n1 103.1; ΔH 194.0 - 201.1 = -7.1 kcal/mol

CC(=O)Oc1nc(N)cc(-c2ccccc2)n1 + ClCl → Cl + CC(=O)Oc1nc(N)c(Cl)c(-c2ccccc2)n1; broken H-C in CC(=O)Oc1nc(N)cc(-c2ccccc2)n1 114.2, Cl-Cl in ClCl 57.8; formed H-Cl in Cl 103.0, C-Cl in CC(=O)Oc1nc(N)c(Cl)c(-c2ccccc2)n1 95.3; ΔH 172.0 - 198.3 = -26.3 kcal/mol